Bond dissociation enthalpy by substituent, calculated (gas phase, 298.15 K, ±0.5 kcal/mol):

substituent	molecule	product	bond dissociation enthalpy (kcal/mol)
fluoro	NC(CF)CC(F)(F)F	N[CH]CF + [CH2]C(F)(F)F	83.8
trifluoromethyl	NC(CC(F)(F)F)CC(F)(F)F	N[CH]CC(F)(F)F + [CH2]C(F)(F)F	83.8
ethyl	CCCC(N)CC(F)(F)F	CCC[CH]N + [CH2]C(F)(F)F	85.7
isopropyl	CC(C)CC(N)CC(F)(F)F	CC(C)C[CH]N + [CH2]C(F)(F)F	85.1
benzyl	NC(CCc1ccccc1)CC(F)(F)F	N[CH]CCc1ccccc1 + [CH2]C(F)(F)F	85.7
hydroxy	NC(CO)CC(F)(F)F	N[CH]CO + [CH2]C(F)(F)F	87.1
methoxy	COCC(N)CC(F)(F)F	COC[CH]N + [CH2]C(F)(F)F	85.9
chloro	NC(CCl)CC(F)(F)F	N[CH]CCl + [CH2]C(F)(F)F	82.5